Bond dissociation enthalpies of C[Si](C)(C)C=CN=[N+]=[N-], computed (gas phase, 298.15 K, from a machine-learned potential, ±0.02 eV):

{"bond": "C-Si", "radicals_formed": "[CH3] + C[Si](C)C=CN=[N+]=[N-]", "bond_dissociation_enthalpy_ev": 3.952}
{"bond": "C-Si", "radicals_formed": "C[Si](C)C + [CH]=CN=[N+]=[N-]", "bond_dissociation_enthalpy_ev": 4.571}
{"bond": "C-N", "radicals_formed": "[CH]=C[Si](C)(C)C + [N]=[N+]=[N-]", "bond_dissociation_enthalpy_ev": 3.670}
{"bond": "C-H", "radicals_formed": "[CH2][Si](C)(C)C=CN=[N+]=[N-] + [H]", "bond_dissociation_enthalpy_ev": 4.397}
{"bond": "C-H", "radicals_formed": "C[Si](C)(C)[C]=CN=[N+]=[N-] + [H]", "bond_dissociation_enthalpy_ev": 4.590}
{"bond": "C-H", "radicals_formed": "C[Si](C)(C)C=[C]N=[N+]=[N-] + [H]", "bond_dissociation_enthalpy_ev": 4.591}